# Bond lengths and angles of O[C@H]1CC[C@H]2O[C@@H](Cl)C[C@H]2N1, calculated (isolated molecules, atoms numbered as in the SMILES, hydrogens last)

| bond | length (Å) |
| --- | --- |
| O1-C2 | 1.406 |
| C2-C3 | 1.515 |
| C3-C4 | 1.521 |
| C4-C5 | 1.512 |
| C5-O6 | 1.436 |
| O6-C7 | 1.393 |
| C7-Cl8 | 1.806 |
| C7-C9 | 1.528 |
| C9-C10 | 1.524 |
| C10-N11 | 1.456 |
| N11-C2 | 1.450 |
| C10-C5 | 1.523 |

| angle | value (degrees) |
| --- | --- |
| O1-C2-C3 | 112.8 |
| O1-C2-N11 | 108.1 |
| C3-C2-N11 | 108.4 |
| C2-C3-C4 | 110.0 |
| C3-C4-C5 | 111.5 |
| C4-C5-O6 | 110.0 |
| C4-C5-C10 | 115.3 |
| O6-C5-C10 | 105.2 |
| C5-O6-C7 | 110.2 |
| O6-C7-Cl8 | 110.1 |
| O6-C7-C9 | 107.2 |
| Cl8-C7-C9 | 112.5 |
| C7-C9-C10 | 102.8 |
| C9-C10-N11 | 109.4 |